# Computed electron affinities of radicals (isolated molecules, 298.15 K, ±0.7 kcal/mol)

radical	anion	electron affinity (kcal/mol)
O=C(O)CC(=O)[C](O)c1ccc(C(F)(F)F)cc1	O=C(O)CC(=O)[C-](O)c1ccc(C(F)(F)F)cc1	54.6
[O]C(C(=O)CC(=O)O)c1ccc(C(F)(F)F)cc1	O=C(O)CC(=O)C([O-])c1ccc(C(F)(F)F)cc1	72.6
O=C(O)[CH]C(=O)C(O)c1ccc(C(F)(F)F)cc1	O=C(O)[CH-]C(=O)C(O)c1ccc(C(F)(F)F)cc1	83.8
[O]C(=O)CC(=O)C(O)c1ccc(C(F)(F)F)cc1	O=C([O-])CC(=O)C(O)c1ccc(C(F)(F)F)cc1	106.0